Calculated enthalpies of homolysis (isolated molecules, 298.15 K, ±1.9 kJ/mol)

NC1CCC(F)CC1

bond	radicals formed	enthalpy of homolysis (kJ/mol)
C-F	NC1CC[CH]CC1 + [F]	483.1
N-H	[NH]C1CCC(F)CC1 + [H]	422.2
C-H	NC1C[CH]C(F)CC1 + [H]	419.9
C-H	NC1[CH]CC(F)CC1 + [H]	418.5
C-H	NC1CC[C](F)CC1 + [H]	411.7
C-H	N[C]1CCC(F)CC1 + [H]	381.7
C-N	[NH2] + FC1CC[CH]CC1	363.3

OCc1ccc(S)[nH]1

bond	radicals formed	enthalpy of homolysis (kJ/mol)
C-H	OCc1c[c]c(S)[nH]1 + [H]	501.9
C-H	OCc1[c]cc(S)[nH]1 + [H]	498.7
C-C	[CH2]O + Sc1cc[c][nH]1	450.1
O-H	[O]Cc1ccc(S)[nH]1 + [H]	441.8
C-S	OCc1cc[c][nH]1 + [SH]	399.1
N-H	OCC1=CC=C(S)[N]1 + [H]	362.1
C-H	O[CH]c1ccc(S)[nH]1 + [H]	349.3
C-O	[OH] + [CH2]c1ccc(S)[nH]1	333.1
S-H	OCc1ccc([S])[nH]1 + [H]	297.8

O=C1OC(Cl)CC1F

bond	radicals formed	enthalpy of homolysis (kJ/mol)
C-F	O=C1[CH]CC(Cl)O1 + [F]	430.9
C-H	O=C1OC(Cl)[CH]C1F + [H]	422.8
C-H	O=C1O[C](Cl)CC1F + [H]	409.7
C-H	O=C1OC(Cl)C[C]1F + [H]	392.9
C-Cl	O=C1O[CH]CC1F + [Cl]	346.7